Acidities of O=C(NC1CCCCS1)NC12CCCOCNC1CCC2 (computed, isolated molecules, 298.15 K, machine-learned potential, ±3 kJ/mol):

ion formed: atom; deprotonation enthalpy (kJ/mol)
- O=C([N-]C12CCCOCNC1CCC2)NC1CCCCS1: N; 1464
- O=C([N-]C1CCCCS1)NC12CCCOCNC1CCC2: N; 1465
- O=C(NC1CCCCS1)NC12CCCOC[N-]C1CCC2: N; 1521